Calculated proton affinities (isolated molecules, 298.15 K, ±0.03 eV):

**COC(=O)C1(C(N)=O)CC1S**

ion formed: atom; proton affinity (eV)
- COC(=O)C1(C(N)=[OH+])CC1S: O; 9.415
- COC(=O)C1(C(N)=O)CC1[SH2+]: S; 8.510

**COC(=O)C1(C(O)c2cccnn2)OCCCS1**

- COC(=O)C1(C(O)c2cccn[nH+]2)OCCCS1: N; 10.169
- COC(=O)C1(C(O)c2ccc[nH+]n2)OCCCS1: N; 9.880
- COC(=O)C1(C(O)c2cccnn2)OCCC[SH+]1: S; 9.125